Computed isomers of C14H9N5O2 (isolated molecules, 298.15 K, machine-learned potential, ±4 kJ/mol)

isomer	relative enthalpy (kJ/mol)
C=Cc1cc2cc(OC(=O)c3cnccn3)cnc2nn1	0
O=C(O)[C@H](C#Cc1cc2[nH]cnc2nn1)c1cccnc1	24
N#Cc1nnncc1C#C[C@H](O/C=N/O)c1ccccc1	400